# Electron affinities of radicals, calculated (isolated molecules, 298.15 K, ±0.5 kcal/mol)

radical	anion	electron affinity (kcal/mol)
CSC[N]C(=O)CC(=O)O	CSC[N-]C(=O)CC(=O)O	90.6
CSCNC(=O)[CH]C(=O)O	CSCNC(=O)[CH-]C(=O)O	71.3
CSCNC(=O)CC([O])=O	CSCNC(=O)CC(=O)[O-]	97.5